## Reaction enthalpies from bond strengths (calculated, gas phase, 298.15 K, bond dissociation enthalpies in kJ/mol, machine-learned potential, ±2 kJ/mol)

CCc1ccc(F)nc1 + Br (hydrogen bromide) → CCBr (bromoethane) + Fc1ccccn1 (2-fluoropyridine); broken C-C in CCc1ccc(F)nc1 436, Br-H in Br (hydrogen bromide) 365; formed C-Br in CCBr (bromoethane) 296, C-H in Fc1ccccn1 (2-fluoropyridine) 480; ΔH 801 - 776 = 25 kJ/mol

C=CNNC1CC1 + Br (hydrogen bromide) → BrC1CC1 (bromocyclopropane) + C=CNN; broken C-N in C=CNNC1CC1 304, Br-H in Br (hydrogen bromide) 365; formed C-Br in BrC1CC1 (bromocyclopropane) 324, N-H in C=CNN 339; ΔH 669 - 663 = 6 kJ/mol

C=Cc1ccc(C=O)s1 + [H][H] (hydrogen) → C=Cc1cccs1 (2-vinylthiophene) + C=O (formaldehyde); broken C-C in C=Cc1ccc(C=O)s1 438, H-H in [H][H] (hydrogen) 435; formed C-H in C=Cc1cccs1 (2-vinylthiophene) 492, C-H in C=O (formaldehyde) 368; ΔH 873 - 860 = 13 kJ/mol

CSC1CCC(S)C1 + O (water) → OC1CCC(S)C1 + CS (methanethiol); broken C-S in CSC1CCC(S)C1 293, O-H in O (water) 496; formed C-O in OC1CCC(S)C1 391, S-H in CS (methanethiol) 360; ΔH 789 - 751 = 38 kJ/mol

FC(F)n1cncn1 + CCl (chloromethane) → C (methane) + FC(F)n1ncnc1Cl; broken H-C in FC(F)n1cncn1 500, C-Cl in CCl (chloromethane) 350; formed H-C in C (methane) 438, C-Cl in FC(F)n1ncnc1Cl 414; ΔH 850 - 852 = -2 kJ/mol